# Tautomeric equilibria, calculated (isolated molecules, 298.15 K, ±0.02 eV)

tautomer A	tautomer B	ΔH (A to B) (eV)	ΔG (A to B) (eV)	B at equilibrium (%)
C=C(O)NC1CCC1F	CC(=O)NC1CCC1F	-1.048	-1.072	>99
CC(O)=NC1CCC1F	CC(=O)NC1CCC1F	-0.497	-0.530	>99
C=C(O)OC1CCC1NC(C)=O	CC(=O)NC1CCC1OC(C)=O	-1.134	-1.193	>99
CC(=O)OC1CCC1N=C(C)O	CC(=O)NC1CCC1OC(C)=O	-0.551	-0.608	>99
C=C(O)NC1CCC1OC(C)=O	CC(=O)NC1CCC1OC(C)=O	-1.155	-1.170	>99
C=C(O)OC1CCC1N=C(C)O	CC(=O)NC1CCC1OC(C)=O	-1.738	-1.817	>99
CC1CCC1=C(N)O	CC1CCC1C(N)=O	-1.127	-1.123	>99
CC1CCC1C(=N)O	CC1CCC1C(N)=O	-0.477	-0.514	>99